Conformers of Cc1nncnc1O[C@@H](C)C(F)(F)F (calculated, isolated molecules, atoms numbered as in the SMILES, hydrogens last, machine-learned potential, ±0.4 kJ/mol)

conformer,shape,ΔE (kJ/mol)
1,N6-C7-O8-C9 -1°; C7-O8-C9-C10 87°; O8-C9-C11-F12 58°,0.0
2,N6-C7-O8-C9 -4°; C7-O8-C9-C10 137°; O8-C9-C11-F12 176°,2.1